**Calculated geometry and vibrations (gas phase, Å, at the energy minimum)**

**CS[C@@H]1SC[C@@H]2CC[C@@H]3CCC[C@H]3C[C@H]21, C13H22S2**

Harmonic vibrations (cm^-1): 31, 59, 91, 93, 129, 138, 172, 196, 201, 227, 265, 284, 300, 328, 348, 392, 436, 450, 488, 538, 563, 580, 631, 719, 734, 752, 770, 810, 828, 840, 862, 894, 906, 934, 956, 958, 973, 983, 1001, 1024, 1037, 1056, 1060, 1077, 1083, 1108, 1116, 1131, 1150, 1158, 1162, 1181, 1214, 1224, 1242, 1243, 1261, 1271, 1290, 1296, 1320, 1322, 1327, 1332, 1339, 1347, 1347, 1356, 1360, 1385, 1386, 1392, 1403, 1404, 1476, 1488, 1490, 1492, 1494, 1496, 1497, 1504, 1515, 2989, 2997, 3005, 3011, 3016, 3020, 3023, 3027, 3039, 3040, 3044, 3049, 3051, 3056, 3063, 3070, 3090, 3093, 3107, 3111, 3130, 3145
Zero-point energy: 867 kJ/mol
Entropy at 298.15 K (vibrations below 60 cm^-1 counted as 60): 511.8 J/(mol K)
Rotational constants (GHz): 0.846, 0.301, 0.243

37
CS[C@@H]1SC[C@@H]2CC[C@@H]3CCC[C@H]3C[C@H]21
H -1.6169 -1.2447 -0.8307
H -3.1204 0.5410 -0.4882
C -0.2172 1.2288 -1.1996
H 5.1248 1.6028 0.0670
C -1.7309 -0.9270 0.2096
H 3.5466 1.4236 0.8491
H 0.5146 3.2580 -1.0663
H -1.9113 -1.8315 2.9685
C 0.3279 2.5068 -1.8354
C 1.0133 0.5040 -0.6358
H -0.7248 1.8955 0.7600
C -0.3985 -2.4265 1.5652
H -3.5831 -1.4671 1.2696
C -2.6568 -1.9351 0.9358
C 2.0681 0.5048 -1.7470
H -0.3634 2.9224 -2.5660
H 1.7347 -1.2454 0.3472
C -2.2809 0.4950 0.2099
C -0.3484 -1.0610 0.8809
S 3.7667 0.1877 -1.2260
C -1.2641 1.5866 -0.1401
H 3.7290 2.4915 -0.5736
H -0.6637 0.6145 -1.9894
H -0.2581 -0.2988 1.6652
H -1.8144 2.4697 -0.4737
C 0.7987 -0.9101 -0.1063
C 4.0519 1.5639 -0.1034
H 0.3658 -2.5420 2.3335
H -2.1355 -3.4846 2.4078
H 1.3835 1.1317 0.1843
H 1.8664 -0.3149 -2.4386
S 1.8854 2.0753 -2.6616
H -0.2449 -3.2128 0.8195
H 0.6077 -1.5816 -0.9518
H -2.9320 -2.7476 0.2627
C -1.8249 -2.4878 2.0997
H -2.6950 0.7149 1.1981

**CS[C@@H]1SC[C@@H]2CC[C@H]3CCC[C@@H]3C[C@H]21, C13H22S2**

Harmonic vibrations (cm^-1): 23, 46, 72, 90, 140, 142, 177, 184, 217, 238, 253, 284, 296, 318, 356, 395, 441, 446, 467, 517, 571, 601, 641, 706, 739, 756, 761, 814, 826, 842, 864, 879, 899, 935, 950, 967, 976, 984, 988, 1024, 1033, 1044, 1060, 1071, 1102, 1109, 1113, 1132, 1148, 1163, 1170, 1182, 1213, 1228, 1234, 1249, 1264, 1266, 1290, 1304, 1313, 1317, 1328, 1338, 1340, 1347, 1348, 1353, 1362, 1381, 1392, 1399, 1404, 1406, 1476, 1487, 1492, 1492, 1494, 1495, 1496, 1502, 1518, 2986, 2996, 3006, 3009, 3010, 3019, 3022, 3029, 3041, 3044, 3046, 3048, 3053, 3055, 3059, 3064, 3087, 3092, 3109, 3113, 3131, 3145
Zero-point energy: 866 kJ/mol
Entropy at 298.15 K (vibrations below 60 cm^-1 counted as 60): 513.0 J/(mol K)
Rotational constants (GHz): 0.828, 0.304, 0.247

37
CS[C@@H]1SC[C@@H]2CC[C@H]3CCC[C@@H]3C[C@H]21
C -2.2545 3.0203 -0.1934
C 0.1819 -4.2803 -1.1890
H -3.0901 1.0233 -0.2517
H -0.1809 1.4811 -0.9852
H -1.5716 -0.9194 0.2570
C -2.3009 1.5981 -0.7463
H 2.8248 -1.9551 0.9458
H 0.3987 -2.0367 0.2887
C 2.8492 -1.2285 0.1324
H -0.7440 3.6961 1.2361
H 2.3675 0.3804 2.0773
H -1.7065 3.6588 -0.8878
S 0.0734 -3.0263 -2.4743
C -0.9456 1.0144 -0.3514
H 3.7793 -0.6667 0.1912
C 0.6561 1.5728 1.6063
H -3.2420 3.4590 -0.0625
H 0.6467 1.9677 2.6254
H -2.1402 2.9596 1.9919
H -0.1186 -5.2193 -1.6473
C 1.3971 0.2402 1.5940
S 2.7643 -2.0859 -1.4702
C -1.4755 2.8939 1.1313
C 1.0002 -1.6754 -1.7208
H 1.8087 0.5168 -0.4948
H 1.2168 2.2939 1.0015
H -0.4811 -4.0627 -0.3552
H 0.8564 -0.4982 2.1952
C -0.7735 1.5157 1.0928
H -2.4842 1.5545 -1.8198
C 0.4824 -1.1669 -0.3719
C -0.8990 -0.5006 -0.4963
H 0.9278 -0.8778 -2.4634
C 1.6272 -0.3183 0.1907
H -1.3281 -0.7866 -1.4598
H -1.3341 0.8204 1.7296
H 1.2120 -4.3622 -0.8460